A relaxed molecule: calculated positions (Å); atoms in the order of the SMILES, hydrogens last

atom	x (Å)	y (Å)	z (Å)
O1	1.521	-1.390	-0.464
C2	0.712	-2.134	-0.992
C3	-0.729	-1.905	-1.084
C4	-1.395	-0.855	-0.570
O5	-2.749	-0.883	-0.635
C6	-0.824	0.338	0.090
C7	0.117	1.138	-0.557
C8	0.593	2.288	0.051
C9	0.119	2.614	1.314
N10	0.623	3.832	1.965
O11	1.410	4.524	1.338
O12	0.220	4.077	3.093
C13	-0.811	1.839	1.985
C14	-1.289	0.697	1.357
C15	1.204	-3.429	-1.606
O16	2.586	-3.560	-1.467
H17	-1.322	-2.677	-1.558
H18	-3.095	-0.030	-0.360
H19	0.478	0.853	-1.534
H20	1.317	2.926	-0.429
H21	-1.141	2.129	2.969
H22	-2.009	0.071	1.865
H23	0.680	-4.259	-1.121
H24	0.915	-3.438	-2.664
H25	2.868	-2.770	-0.986

SMILES: O=C(/C=C(/O)c1ccc([N+](=O)[O-])cc1)CO